Bonds broken and formed (calculated, gas phase, 298.15 K, bond dissociation enthalpies in kJ/mol, ±3 kJ/mol)

Cc1ccc(C2CC=CC(=O)C2)cc1 + chlorine, ClCl -> Cc1ccc(C2(Cl)CC=CC(=O)C2)cc1 + hydrogen chloride, Cl
Broken: C-H in Cc1ccc(C2CC=CC(=O)C2)cc1 367.1, Cl-Cl in chlorine, ClCl 242.0
Formed: C-Cl in Cc1ccc(C2(Cl)CC=CC(=O)C2)cc1 303.0, H-Cl in hydrogen chloride, Cl 431.1
ΔH = 609.1 - 734.1 = -125.0 kJ/mol